Bond strengths of FC(F)(F)c1ncno1 (calculated, isolated molecules, 298.15 K, from a machine-learned potential, ±2 kJ/mol)

bond: radicals formed, bond dissociation enthalpy (kJ/mol)
C-H: FC(F)(F)c1n[c]no1 + hydrogen atom ([H]), 503
C-F: fluorine atom ([F]) + F[C](F)c1ncno1, 493
C-C: F[C](F)F + [c]1ncno1, 455